## Computed enthalpies of homolysis (isolated molecules, 298.15 K, ±2 kJ/mol)

### O=P(O)(O)OC1CC(O)CO1

| bond | radicals formed | enthalpy of homolysis (kJ/mol) |
| --- | --- | --- |
| O-P | O=[P](O)OC1CC(O)CO1 + [OH] | 522.4 |
| O-H | [O]P(=O)(O)OC1CC(O)CO1 + [H] | 498.0 |
| O-P | O=[P](O)O + [O]C1CC(O)CO1 | 480.5 |
| O-H | [O]C1COC(OP(=O)(O)O)C1 + [H] | 454.6 |
| C-H | O=P(O)(O)OC1[CH]C(O)CO1 + [H] | 416.7 |
| C-O | [O]P(=O)(O)O + OC1C[CH]OC1 | 412.6 |
| C-H | O=P(O)(O)OC1C[C](O)CO1 + [H] | 410.4 |
| C-O | O=P(O)(O)OC1C[CH]CO1 + [OH] | 403.9 |
| C-H | O=P(O)(O)OC1CC(O)[CH]O1 + [H] | 402.5 |
| C-H | O=P(O)(O)O[C]1CC(O)CO1 + [H] | 400.6 |

### O=S(=O)(O)OC1CCCO1

| bond | radicals formed | enthalpy of homolysis (kJ/mol) |
| --- | --- | --- |
| O-H | [O]S(=O)(=O)OC1CCCO1 + [H] | 468.0 |
| C-H | O=S(=O)(O)OC1[CH]CCO1 + [H] | 419.1 |
| C-H | O=S(=O)(O)O[C]1CCCO1 + [H] | 418.1 |
| C-H | O=S(=O)(O)OC1C[CH]CO1 + [H] | 415.0 |
| C-H | O=S(=O)(O)OC1CC[CH]O1 + [H] | 405.8 |
| C-O | [O]S(=O)(=O)O + [CH]1CCCO1 | 402.1 |
| O-S | O=[S](=O)OC1CCCO1 + [OH] | 398.2 |
| O-S | O=[S](=O)O + [O]C1CCCO1 | 362.7 |

### O=[N+]([O-])C1CC(CO)CO1

| bond | radicals formed | enthalpy of homolysis (kJ/mol) |
| --- | --- | --- |
| O-H | [O]CC1COC([N+](=O)[O-])C1 + [H] | 440.6 |
| C-H | O=[N+]([O-])C1[CH]C(CO)CO1 + [H] | 414.9 |
| C-H | O=[N+]([O-])C1C[C](CO)CO1 + [H] | 412.4 |
| C-H | O=[N+]([O-])C1CC(CO)[CH]O1 + [H] | 405.7 |
| C-H | O=[N+]([O-])C1CC([CH]O)CO1 + [H] | 396.5 |
| C-O | [CH2]C1COC([N+](=O)[O-])C1 + [OH] | 394.7 |
| C-H | O=[N+]([O-])[C]1CC(CO)CO1 + [H] | 384.3 |
| C-C | O=[N+]([O-])C1C[CH]CO1 + [CH2]O | 357.4 |
| C-N | O=[N+][O-] + OCC1C[CH]OC1 | 251.0 |

### O=[N+]([O-])C1CC(F)CO1

| bond | radicals formed | enthalpy of homolysis (kJ/mol) |
| --- | --- | --- |
| C-F | O=[N+]([O-])C1C[CH]CO1 + [F] | 467.1 |
| C-H | O=[N+]([O-])C1C[C](F)CO1 + [H] | 424.5 |
| C-H | O=[N+]([O-])C1[CH]C(F)CO1 + [H] | 419.5 |
| C-H | O=[N+]([O-])C1CC(F)[CH]O1 + [H] | 404.4 |
| C-H | O=[N+]([O-])[C]1CC(F)CO1 + [H] | 386.8 |
| C-N | O=[N+][O-] + FC1C[CH]OC1 | 247.3 |